**Electron affinities of radicals, computed (isolated molecules, 298.15 K, from a machine-learned potential, ±0.02 eV)**

{"radical": "Cn1cc(C[NH])nn1", "anion": "Cn1cc(C[NH-])nn1", "electron_affinity_ev": 1.043}
{"radical": "Cn1ccc(B([O])O)n1", "anion": "Cn1ccc(B([O-])O)n1", "electron_affinity_ev": 2.980}
{"radical": "Cn1ccc(C([O])=O)n1", "anion": "Cn1ccc(C(=O)[O-])n1", "electron_affinity_ev": 3.352}